# Computed effects of one substituent (gas phase, 298.15 K, ±0.5 kcal/mol)

## Bond dissociation enthalpy

substituent,molecule,product,bond dissociation enthalpy (kcal/mol)
dimethylamino,COc1ccc(N(C)C)cc1,COc1[c]cc(N(C)C)cc1 + [H],112.2
aminomethyl,COc1ccc(CN)cc1,COc1[c]cc(CN)cc1 + [H],112.2
dihydroxyboryl,COc1ccc(B(O)O)cc1,COc1[c]cc(B(O)O)cc1 + [H],112.2
hydroxymethyl,COc1ccc(CO)cc1,COc1[c]cc(CO)cc1 + [H],112.3
methyl,COc1ccc(C)cc1,COc1[c]cc(C)cc1 + [H],112.4
methylthio,COc1ccc(SC)cc1,COc1[c]cc(SC)cc1 + [H],112.4
amino,COc1ccc(N)cc1,COc1[c]cc(N)cc1 + [H],112.4
cyclopropyl,COc1ccc(C2CC2)cc1 ((4-methoxyphenyl)cyclopropane),COc1[c]cc(C2CC2)cc1 + [H],112.4
benzyl,COc1ccc(Cc2ccccc2)cc1,COc1[c]cc(Cc2ccccc2)cc1 + [H],112.4
methoxy,COc1ccc(OC)cc1,COc1[c]cc(OC)cc1 + [H],112.5
H,COc1ccccc1 (anisole),COc1[c]cccc1 + [H],112.5
hydroxy,COc1ccc(O)cc1,COc1[c]cc(O)cc1 + [H],112.6
chloro,COc1ccc(Cl)cc1,COc1[c]cc(Cl)cc1 + [H],112.8
methoxycarbonyl,COC(=O)c1ccc(OC)cc1,COC(=O)c1c[c]c(OC)cc1 + [H],112.8
fluoro,COc1ccc(F)cc1,COc1[c]cc(F)cc1 + [H],112.9
carboxy,COc1ccc(C(=O)O)cc1,COc1[c]cc(C(=O)O)cc1 + [H],112.9
methylsulfonyl,COc1ccc(S(C)(=O)=O)cc1,COc1[c]cc(S(C)(=O)=O)cc1 + [H],113.0
nitrooxy,COc1ccc(O[N+](=O)[O-])cc1,COc1[c]cc(O[N+](=O)[O-])cc1 + [H],113.0
trifluoromethyl,COc1ccc(C(F)(F)F)cc1,COc1[c]cc(C(F)(F)F)cc1 + [H],113.2
nitro,COc1ccc([N+](=O)[O-])cc1,COc1[c]cc([N+](=O)[O-])cc1 + [H],113.3

## Deprotonation enthalpy

substituent,molecule,product,deprotonation enthalpy (kcal/mol)
nitro,CSCNC[N+](=O)[O-],CSCN[CH-][N+](=O)[O-],351.2
formyl,CSCNCC=O,CSCN[CH-]C=O,355.9
acetyl,CSCNCC(C)=O,CSCN[CH-]C(C)=O,358.6
carboxy,CSCNCC(=O)O,CSCN[CH-]C(=O)O,363.3
methylsulfonyl,CSCNCS(C)(=O)=O,CSCN[CH-]S(C)(=O)=O,364.5
methoxycarbonyl,COC(=O)CNCSC,COC(=O)[CH-]NCSC,366.7
cyano,CSCNCC#N,CSCN[CH-]C#N,368.5
carbamoyl,CSCNCC(N)=O,CSCN[CH-]C(N)=O,369.1